Computed enthalpies of homolysis (gas phase, 298.15 K, from a machine-learned potential, ±2 kJ/mol)

**NC(=O)C1CC(S)OC1=O**

bond: radicals formed; enthalpy of homolysis (kJ/mol)
C-S: NC(=O)C1C[CH]OC1=O + sulfanyl radical, [SH]; 307.0
C-C: N[C]=O + O=C1[CH]CC(S)O1; 352.7
S-H: NC(=O)C1CC([S])OC1=O + hydrogen atom, [H]; 371.1
C-H: NC(=O)[C]1CC(S)OC1=O + hydrogen atom, [H]; 377.0
C-H: NC(=O)C1C[C](S)OC1=O + hydrogen atom, [H]; 396.4
C-H: NC(=O)C1[CH]C(S)OC1=O + hydrogen atom, [H]; 415.3
C-N: amino radical, [NH2] + O=[C]C1CC(S)OC1=O; 438.8
N-H: [NH]C(=O)C1CC(S)OC1=O + hydrogen atom, [H]; 481.7

**NC(=O)C1CC([N+](=O)[O-])C(=O)O1**

C-N: NC(=O)C1C[CH]C(=O)O1 + O=[N+][O-]; 206.3
C-C: N[C]=O + O=C1O[CH]CC1[N+](=O)[O-]; 362.8
C-H: NC(=O)[C]1CC([N+](=O)[O-])C(=O)O1 + hydrogen atom, [H]; 384.7
C-H: NC(=O)C1C[C]([N+](=O)[O-])C(=O)O1 + hydrogen atom, [H]; 404.4
C-H: NC(=O)C1[CH]C([N+](=O)[O-])C(=O)O1 + hydrogen atom, [H]; 415.9
C-N: amino radical, [NH2] + O=[C]C1CC([N+](=O)[O-])C(=O)O1; 433.3
N-H: [NH]C(=O)C1CC([N+](=O)[O-])C(=O)O1 + hydrogen atom, [H]; 484.6

**NC(=O)C1CC(c2ccccc2)C(=O)O1**

C-H: NC(=O)C1C[C](c2ccccc2)C(=O)O1 + hydrogen atom, [H]; 340.0
C-C: N[C]=O + O=C1O[CH]CC1c1ccccc1; 363.2
C-H: NC(=O)[C]1CC(c2ccccc2)C(=O)O1 + hydrogen atom, [H]; 378.9
C-C: NC(=O)C1C[CH]C(=O)O1 + phenyl radical, [c]1ccccc1; 403.5
C-H: NC(=O)C1[CH]C(c2ccccc2)C(=O)O1 + hydrogen atom, [H]; 414.4
C-N: amino radical, [NH2] + O=[C]C1CC(c2ccccc2)C(=O)O1; 432.0
C-H: NC(=O)C1CC(c2[c]cccc2)C(=O)O1 + hydrogen atom, [H]; 470.4
C-H: NC(=O)C1CC(c2c[c]ccc2)C(=O)O1 + hydrogen atom, [H]; 472.6
C-H: NC(=O)C1CC(c2cc[c]cc2)C(=O)O1 + hydrogen atom, [H]; 473.6
N-H: [NH]C(=O)C1CC(c2ccccc2)C(=O)O1 + hydrogen atom, [H]; 485.3

**NC1CC(Br)C(=O)O1**

C-Br: NC1C[CH]C(=O)O1 + bromine atom, [Br]; 262.6
C-H: NC1C[C](Br)C(=O)O1 + hydrogen atom, [H]; 386.8
C-N: amino radical, [NH2] + O=C1O[CH]CC1Br; 389.0
C-H: N[C]1CC(Br)C(=O)O1 + hydrogen atom, [H]; 406.9
C-H: NC1[CH]C(Br)C(=O)O1 + hydrogen atom, [H]; 408.8
N-H: [NH]C1CC(Br)C(=O)O1 + hydrogen atom, [H]; 436.8